## Calculated conformers (gas phase, atoms numbered as in the SMILES, hydrogens last, machine-learned potential, ±0.1 kcal/mol)

### CC(=O)N[C@@H]1S[C@@H]([C@@H](O)C(F)F)C[C@@H](S(C)(=O)=O)NC[C@@H]1Cl

{"conformer": "1", "shape": "C1-C2-N4-C5 -177°; C2-N4-C5-S6 -157°; S6-C7-C8-O9 -69°; C7-C8-O9-H30 -179°; C7-C8-C10-F11 63°", "energy_above_the_lowest_kcal_per_mol": 0.00}
{"conformer": "2", "shape": "C1-C2-N4-C5 -173°; C2-N4-C5-S6 -93°; S6-C7-C8-O9 -170°; C7-C8-O9-H30 169°; C7-C8-C10-F11 93°; hydrogen bond N4-H···N19 2.22 Å", "energy_above_the_lowest_kcal_per_mol": 0.08}
{"conformer": "3", "shape": "C1-C2-N4-C5 -174°; C2-N4-C5-S6 -95°; S6-C7-C8-O9 -59°; C7-C8-O9-H30 51°; C7-C8-C10-F11 167°; hydrogen bond N4-H···N19 2.27 Å", "energy_above_the_lowest_kcal_per_mol": 0.73}
{"conformer": "4", "shape": "C1-C2-N4-C5 168°; C2-N4-C5-S6 -98°; S6-C7-C8-O9 -172°; C7-C8-O9-H30 174°; C7-C8-C10-F11 88°", "energy_above_the_lowest_kcal_per_mol": 1.72}
{"conformer": "5", "shape": "C1-C2-N4-C5 -6°; C2-N4-C5-S6 -87°; S6-C7-C8-O9 82°; C7-C8-O9-H30 -70°; C7-C8-C10-F11 -55°; hydrogen bond N4-H···N19 2.21 Å", "energy_above_the_lowest_kcal_per_mol": 2.37}

### CC(=O)N[C@@H]1S[C@@H]([C@H](O)C(F)F)C[C@@H](S(C)(=O)=O)NC[C@@H]1Cl

{"conformer": "1", "shape": "C1-C2-N4-C5 173°; C2-N4-C5-S6 -77°; S6-C7-C8-O9 -33°; C7-C8-O9-H30 86°; C7-C8-C10-F11 -164°; hydrogen bond O9-H···O3 1.84 Å", "energy_above_the_lowest_kcal_per_mol": 0.00}
{"conformer": "2", "shape": "C1-C2-N4-C5 174°; C2-N4-C5-S6 -73°; S6-C7-C8-O9 -53°; C7-C8-O9-H30 88°; C7-C8-C10-F11 -78°; hydrogen bond O9-H···O3 1.94 Å", "energy_above_the_lowest_kcal_per_mol": 2.18}
{"conformer": "3", "shape": "C1-C2-N4-C5 174°; C2-N4-C5-S6 -85°; S6-C7-C8-O9 -166°; C7-C8-O9-H30 -174°; C7-C8-C10-F11 177°", "energy_above_the_lowest_kcal_per_mol": 2.55}
{"conformer": "4", "shape": "C1-C2-N4-C5 170°; C2-N4-C5-S6 -151°; S6-C7-C8-O9 -163°; C7-C8-O9-H30 -179°; C7-C8-C10-F11 172°", "energy_above_the_lowest_kcal_per_mol": 3.71}
{"conformer": "5", "shape": "C1-C2-N4-C5 -174°; C2-N4-C5-S6 -159°; S6-C7-C8-O9 -173°; C7-C8-O9-H30 -179°; C7-C8-C10-F11 62°", "energy_above_the_lowest_kcal_per_mol": 6.08}

### CC(=O)N(C)C1(C(F)(F)F)CC1

{"conformer": "1", "shape": "C1-C2-N4-C5 178°; C2-N4-C6-C7 86°; N4-C6-C7-F8 60°", "energy_above_the_lowest_kcal_per_mol": 0.00}
{"conformer": "2", "shape": "C1-C2-N4-C5 -9°; C2-N4-C6-C7 90°; N4-C6-C7-F8 -57°", "energy_above_the_lowest_kcal_per_mol": 0.93}

### C[Si](C)(C)c1oc(C#N)nc1F

{"conformer": "1", "shape": "C1-Si2-C5-O6 180°", "energy_above_the_lowest_kcal_per_mol": 0.00}
{"conformer": "2", "shape": "C1-Si2-C5-O6 65°", "energy_above_the_lowest_kcal_per_mol": 0.01}

### COC[C@@H]1N[C@H]1CC(C)=O

{"conformer": "1", "shape": "C1-O2-C3-C4 179°; O2-C3-C4-N5 37°; N5-C6-C7-C8 -79°; C6-C7-C8-C9 88°", "energy_above_the_lowest_kcal_per_mol": 0.00}
{"conformer": "2", "shape": "C1-O2-C3-C4 -177°; O2-C3-C4-N5 40°; N5-C6-C7-C8 34°; C6-C7-C8-C9 -97°", "energy_above_the_lowest_kcal_per_mol": 0.09}
{"conformer": "3", "shape": "C1-O2-C3-C4 176°; O2-C3-C4-N5 34°; N5-C6-C7-C8 150°; C6-C7-C8-C9 178°", "energy_above_the_lowest_kcal_per_mol": 0.23}
{"conformer": "4", "shape": "C1-O2-C3-C4 -178°; O2-C3-C4-N5 -79°; N5-C6-C7-C8 154°; C6-C7-C8-C9 -179°", "energy_above_the_lowest_kcal_per_mol": 1.21}

### C=CC(C=C)OC/C=C\B(O)O

{"conformer": "1", "shape": "C1-C2-C3-C4 -17°; C2-C3-C4-C5 118°; C2-C3-O6-C7 -167°; C3-O6-C7-C8 66°; O6-C7-C8-C9 48°; hydrogen bond O11-H···O6 1.76 Å", "energy_above_the_lowest_kcal_per_mol": 0.00}
{"conformer": "2", "shape": "C1-C2-C3-C4 125°; C2-C3-C4-C5 -15°; C2-C3-O6-C7 -61°; C3-O6-C7-C8 -166°; O6-C7-C8-C9 -68°; hydrogen bond O12-H···O6 1.82 Å", "energy_above_the_lowest_kcal_per_mol": 2.60}
{"conformer": "3", "shape": "C1-C2-C3-C4 -17°; C2-C3-C4-C5 118°; C2-C3-O6-C7 -168°; C3-O6-C7-C8 66°; O6-C7-C8-C9 48°; hydrogen bond O11-H···O6 1.76 Å", "energy_above_the_lowest_kcal_per_mol": 2.67}